## Computed acidities (isolated molecules, 298.15 K, ±0.02 eV)

### CC(=O)Nc1csc([N+](=O)[O-])n1

ion formed	atom	deprotonation enthalpy (eV)
CC(=O)[N-]c1csc([N+](=O)[O-])n1	N	14.566
[CH2-]C(=O)Nc1csc([N+](=O)[O-])n1	C	15.463

### SC1COC2OCCC12

ion formed	atom	deprotonation enthalpy (eV)
[S-]C1COC2OCCC12	S	14.864

### CC(C)CNC(=O)OCBr

ion formed	atom	deprotonation enthalpy (eV)
CC(C)C[N-]C(=O)OCBr	N	15.124

### CN(C)CSC[N+](=O)[O-]

ion formed	atom	deprotonation enthalpy (eV)
CN(C)CS[CH-][N+](=O)[O-]	C	14.992